Conformers of C/N=C\C=C/CF (calculated, isolated molecules, atoms numbered as in the SMILES, hydrogens last, ±0.4 kJ/mol)

{"conformer": "1", "shape": "N2-C3-C4-C5 -176°; C4-C5-C6-F7 -137°", "relative_energy_kj_per_mol": 0.00}
{"conformer": "2", "shape": "N2-C3-C4-C5 -180°; C4-C5-C6-F7 0°", "relative_energy_kj_per_mol": 4.03}
{"conformer": "3", "shape": "N2-C3-C4-C5 -61°; C4-C5-C6-F7 119°", "relative_energy_kj_per_mol": 5.46}